**Conformers, computed (isolated molecules, atoms numbered as in the SMILES, hydrogens last, machine-learned potential, ±0.1 kcal/mol)**

CO[C@](O)([C@H]1CC[C@]2(C(=O)OCC(C)C)C[C@]12C)n1ncnc1C

conformer: shape | ΔE (kcal/mol)
- 1: C1-O2-C3-O4 -54°; O2-C3-O4-H28 108°; O2-C3-C5-C6 61°; C7-C8-C9-O10 -169°; C8-C9-O11-C12 172°; hydrogen bond O4-H···N20 1.89 Å | 0.00
- 2: C1-O2-C3-O4 -54°; O2-C3-O4-H28 110°; O2-C3-C5-C6 63°; C7-C8-C9-O10 -165°; C8-C9-O11-C12 180°; hydrogen bond O4-H···N20 1.89 Å | 0.49
- 3: C1-O2-C3-O4 -43°; O2-C3-O4-H28 150°; O2-C3-C5-C6 -67°; C7-C8-C9-O10 -168°; C8-C9-O11-C12 172°; hydrogen bond O4-H···N20 2.03 Å | 0.85
- 4: C1-O2-C3-O4 -53°; O2-C3-O4-H28 107°; O2-C3-C5-C6 69°; C7-C8-C9-O10 18°; C8-C9-O11-C12 -178°; hydrogen bond O4-H···N20 1.89 Å | 4.71
- 5: C1-O2-C3-O4 -52°; O2-C3-O4-H28 66°; O2-C3-C5-C6 -69°; C7-C8-C9-O10 8°; C8-C9-O11-C12 -175° | 7.00

CO[C@](O)([C@@H]1CC[C@]2(C(=O)OCC(C)C)C[C@]12C)n1ncnc1C

- 1: C1-O2-C3-O4 -51°; O2-C3-O4-H28 129°; O2-C3-C5-C6 -171°; C7-C8-C9-O10 -171°; C8-C9-O11-C12 179°; hydrogen bond O4-H···N20 1.92 Å | 0.00
- 2: C1-O2-C3-O4 -51°; O2-C3-O4-H28 118°; O2-C3-C5-C6 -169°; C7-C8-C9-O10 -169°; C8-C9-O11-C12 -177°; hydrogen bond O4-H···N20 1.89 Å | 0.28
- 3: C1-O2-C3-O4 -44°; O2-C3-O4-H28 149°; O2-C3-C5-C6 59°; C7-C8-C9-O10 -171°; C8-C9-O11-C12 -179°; hydrogen bond O4-H···N20 2.04 Å | 0.83
- 4: C1-O2-C3-O4 -46°; O2-C3-O4-H28 144°; O2-C3-C5-C6 -51°; C7-C8-C9-O10 14°; C8-C9-O11-C12 -179°; hydrogen bond O4-H···N20 2.00 Å | 2.46
- 5: C1-O2-C3-O4 -169°; O2-C3-O4-H28 -51°; O2-C3-C5-C6 177°; C7-C8-C9-O10 -169°; C8-C9-O11-C12 -179° | 3.69

C[C@H]1[C@H](C#N)C[C@H]1C(C)(C)CP(C)C

- 1: C6-C7-C8-C9 173°; C7-C8-C11-P12 -56°; C8-C11-P12-C13 97° | 0.00
- 2: C6-C7-C8-C9 51°; C7-C8-C11-P12 57°; C8-C11-P12-C13 163° | 0.00
- 3: C6-C7-C8-C9 48°; C7-C8-C11-P12 56°; C8-C11-P12-C13 97° | 0.11
- 4: C6-C7-C8-C9 54°; C7-C8-C11-P12 63°; C8-C11-P12-C13 -92° | 0.14
- 5: C6-C7-C8-C9 -69°; C7-C8-C11-P12 59°; C8-C11-P12-C13 95° | 0.16

C[C@H]1[C@@H](C#N)C[C@H]1C(C)(C)CP(C)C

- 1: C6-C7-C8-C9 -69°; C7-C8-C11-P12 58°; C8-C11-P12-C13 -165° | 0.00
- 2: C6-C7-C8-C9 173°; C7-C8-C11-P12 -63°; C8-C11-P12-C13 -96° | 0.22
- 3: C6-C7-C8-C9 -69°; C7-C8-C11-P12 172°; C8-C11-P12-C13 -96° | 0.50
- 4: C6-C7-C8-C9 -65°; C7-C8-C11-P12 62°; C8-C11-P12-C13 -93° | 0.55
- 5: C6-C7-C8-C9 53°; C7-C8-C11-P12 -172°; C8-C11-P12-C13 -165° | 0.59

C[C@H]1[C@@H](C#N)C[C@@H]1C(C)(C)CP(C)C

- 1: C6-C7-C8-C9 -55°; C7-C8-C11-P12 -61°; C8-C11-P12-C13 163° | 0.00
- 2: C6-C7-C8-C9 -56°; C7-C8-C11-P12 -171°; C8-C11-P12-C13 95° | 0.06
- 3: C6-C7-C8-C9 -54°; C7-C8-C11-P12 -177°; C8-C11-P12-C13 95° | 0.12
- 4: C6-C7-C8-C9 179°; C7-C8-C11-P12 62°; C8-C11-P12-C13 -164° | 0.19
- 5: C6-C7-C8-C9 61°; C7-C8-C11-P12 173°; C8-C11-P12-C13 165° | 0.32

C[C@@H]1[C@@H](C#N)C[C@H]1C(C)(C)CP(C)C

- 1: C6-C7-C8-C9 -65°; C7-C8-C11-P12 61°; C8-C11-P12-C13 97° | 0.00
- 2: C6-C7-C8-C9 60°; C7-C8-C11-P12 -60°; C8-C11-P12-C13 166° | 0.17
- 3: C6-C7-C8-C9 173°; C7-C8-C11-P12 -60°; C8-C11-P12-C13 97° | 0.46
- 4: C6-C7-C8-C9 54°; C7-C8-C11-P12 177°; C8-C11-P12-C13 -96° | 0.50
- 5: C6-C7-C8-C9 57°; C7-C8-C11-P12 -173°; C8-C11-P12-C13 -165° | 0.60